**Conformers of NCS[C@]12CCOC[C@]1(CCO)[C@](N)(C(F)F)CC[C@H](O)C2 (computed, gas phase, atoms numbered as in the SMILES, hydrogens last, machine-learned potential, ±0.1 kcal/mol)**

conformer	shape	ΔE (kcal/mol)
1	H23-N1-C2-S3 -58°; N1-C2-S3-C4 170°; C2-S3-C4-C5 -73°; C8-C9-C10-C11 -39°; C9-C10-C11-O12 -72°; S3 on C4 axial; C22 on C4 equatorial; C10 on C9 axial; C13 on C9 equatorial; hydrogen bond N14-H···O12 1.95 Å	0.00
2	H23-N1-C2-S3 -56°; N1-C2-S3-C4 169°; C2-S3-C4-C5 -76°; C8-C9-C10-C11 153°; C9-C10-C11-O12 58°; S3 on C4 axial; C22 on C4 equatorial; C10 on C9 axial; C13 on C9 equatorial; hydrogen bond O12-H···N14 1.81 Å	1.07
3	H23-N1-C2-S3 167°; N1-C2-S3-C4 163°; C2-S3-C4-C5 -73°; C8-C9-C10-C11 -36°; C9-C10-C11-O12 -59°; S3 on C4 axial; C22 on C4 equatorial; C10 on C9 axial; C13 on C9 equatorial; hydrogen bond N14-H···O12 1.99 Å	1.32
4	H23-N1-C2-S3 -57°; N1-C2-S3-C4 164°; C2-S3-C4-C5 -70°; C8-C9-C10-C11 62°; C9-C10-C11-O12 88°; S3 on C4 axial; C22 on C4 equatorial; C10 on C9 axial; C13 on C9 equatorial	1.48
5	H23-N1-C2-S3 -56°; N1-C2-S3-C4 169°; C2-S3-C4-C5 -75°; C8-C9-C10-C11 152°; C9-C10-C11-O12 59°; S3 on C4 axial; C22 on C4 equatorial; C10 on C9 axial; C13 on C9 equatorial; hydrogen bond O12-H···N14 1.79 Å	2.97